Enthalpies of isomers of C11H15NO, calculated (isolated molecules, 298.15 K, ±0.6 kcal/mol)

{"isomer": "CC(=O)Cc1ccc(C2CCC2)[nH]1", "delta_h_relative_to_the_lowest_isomer_listed_kcal_per_mol": 21.2}
{"isomer": "CC(=O)Cc1ncccc1C(C)C", "delta_h_relative_to_the_lowest_isomer_listed_kcal_per_mol": 0.0}
{"isomer": "CC(C)(C)c1cccnc1[C@H]1CO1", "delta_h_relative_to_the_lowest_isomer_listed_kcal_per_mol": 34.3}
{"isomer": "COCc1cccnc1C1CCC1", "delta_h_relative_to_the_lowest_isomer_listed_kcal_per_mol": 35.6}
{"isomer": "OCCc1cccnc1C1CCC1", "delta_h_relative_to_the_lowest_isomer_listed_kcal_per_mol": 24.5}